Conformers of Cc1nonc1CO (computed, gas phase, atoms numbered as in the SMILES, hydrogens last, ±0.1 kcal/mol)

conformer: shape | ΔE (kcal/mol)
- 1: N5-C6-C7-O8 -116°; C6-C7-O8-H14 67° | 0.00
- 2: N5-C6-C7-O8 -129°; C6-C7-O8-H14 -178° | 1.02